A distorted molecule: calculated positions (Å) and forces (eV/Å, ±0.009); atoms in the order of the SMILES, hydrogens last

# C[C@H](C#N)CN

Energy above the relaxed shape: 4.012 eV

atom x y z Fx Fy Fz
C1 0.178 1.159 -1.260 -1.486 4.719 2.744
C2 -0.325 0.272 -0.130 -1.515 -1.886 -4.515
C3 -1.057 0.986 0.842 -1.853 2.086 6.611
N4 -1.580 1.393 1.863 2.075 -1.557 -4.678
C5 0.727 -0.793 0.226 -0.162 6.370 0.882
N6 0.179 -1.749 0.901 -7.349 -8.047 9.771
H7 0.656 0.774 -2.137 -0.493 -0.384 -0.462
H8 0.908 1.762 -0.703 0.785 -0.160 -0.486
H9 -0.599 2.107 -1.291 1.485 -2.596 -1.237
H10 -1.205 -0.365 -0.573 1.455 0.693 0.498
H11 0.976 -1.201 -0.618 2.039 -1.554 -5.295
H12 1.644 -0.307 0.694 -1.027 -0.675 -0.210
H13 -0.694 -2.645 0.754 3.774 3.818 -1.221
H14 -0.400 -1.372 1.803 2.272 -0.828 -2.399

Bond to hydrogen, length, relaxed length, force on H away from its neighbour:
C1–H7 1.070 1.089 0.296
C1–H8 1.099 1.088 0.187
C1–H9 1.226 1.086 -2.917
C2–H10 1.173 1.093 -1.656
C5–H11 0.970 1.091 5.785
C5–H12 1.138 1.091 -1.202
N6–H13 1.260 1.011 -5.189
N6–H14 1.136 1.012 -3.337